Reaction thermochemistry, calculated (gas phase, 298.15 K, ±0.03 eV):

reaction	type	heat of reaction (eV)
C=CC=C(C=O)CF + [H][H] -> C=CCC(C=O)CF	hydrogenation of the C=C bond	-0.948
C=CC=C(C=O)CF + BrBr -> O=CC(=CC(Br)CBr)CF	addition of bromine to the C=C bond	-1.036
C=CC=C(C=O)CF + C=C -> O=CC1(CF)C=CCCC1	Diels-Alder reaction with ethylene	-1.622
C=CC=C(C=O)CF + Br -> C=CC(Br)C(C=O)CF	addition of hydrogen bromide to the C=C bond	-0.370
C=CC=C(C=O)CF + C=CC=C -> O=CC(=CC1CC=CCC1)CF	Diels-Alder reaction with 1,3-butadiene	-1.583
C=CC=C(C=O)CF + O -> C=CC(O)C(C=O)CF	addition of water to the C=C bond	-0.101
C=CC=C(C=O)CF + O -> C=CCC(O)(C=O)CF	addition of water to the C=C bond	-0.286
C=CC=C(C=O)CF + Br -> O=CC(=CCCBr)CF	addition of hydrogen bromide to the C=C bond	-0.565
C=CC=C(C=O)COC + NO -> C=CC=C(C=NO)COC + O	oxime formation	-0.532
C=CC=C(C=O)COC + OO -> C=CC=C(COC)C(=O)O + O	oxidation of the C(=O)-H group with hydrogen peroxide	-3.698
C=CC=C(C=O)COC + [H][H] -> CCC=C(C=O)COC	hydrogenation of the C=C bond	-1.091
C=CC=C(C=O)COC + C=C -> COCC1(C=O)C=CCCC1	Diels-Alder reaction with ethylene	-1.606
C=CC=C(C=O)COC + BrBr -> COCC(C=O)=CC(Br)CBr	addition of bromine to the C=C bond	-1.073
C=CC=C(C=O)COC + C=CC=C -> C=CC1CC=CCC1(C=O)COC	Diels-Alder reaction with 1,3-butadiene	-1.419
C=CC=C(C=O)COC + O -> C=CC=C(COC)C(O)O	hydration of the carbonyl group	-0.186
C=CC=C(C=O)COC + Br -> C=CCC(Br)(C=O)COC	addition of hydrogen bromide to the C=C bond	-0.445
C=CC=C(C=O)Cc1ccccc1 + Br -> O=CC(=CCCBr)Cc1ccccc1	addition of hydrogen bromide to the C=C bond	-0.532
C=CC=C(C=O)Cc1ccccc1 + NO -> C=CC=C(C=NO)Cc1ccccc1 + O	oxime formation	-0.547
C=CC=C(C=O)Cc1ccccc1 + C -> C=C(C=O)Cc1ccccc1 + C=CC	exchange of groups with methane	0.366
C=CC=C(C=O)Cc1ccccc1 + ClCl -> C=CC=C(C=O)Cc1cccc(Cl)c1 + Cl	chlorination of the aromatic ring	-1.291
C=CC=C(C=O)Cc1ccccc1 + Br -> CC(Br)C=C(C=O)Cc1ccccc1	addition of hydrogen bromide to the C=C bond	-0.538
C=CC=C(C=O)Cc1ccccc1 + OO -> C=CC=C(Cc1ccccc1)C(=O)O + O	oxidation of the C(=O)-H group with hydrogen peroxide	-3.707
C=CC=C(C=O)Cc1ccccc1 + Cl -> C=CCC(Cl)(C=O)Cc1ccccc1	addition of hydrogen chloride to the C=C bond	-0.251
C=CC=C(C=O)Cc1ccccc1 + C=CC=C -> O=CC(=CC1CC=CCC1)Cc1ccccc1	Diels-Alder reaction with 1,3-butadiene	-1.620
C=CC=C(C=O)N(C)C + [H][H] -> CCC=C(C=O)N(C)C	hydrogenation of the C=C bond	-1.108
C=CC=C(C=O)N(C)C + ClCl -> C=CC=C(C=O)N(C)CCl + Cl	chlorination of a saturated carbon	-1.457
C=CC=C(C=O)N(C)C + C#N -> C=CC=C(C(O)C#N)N(C)C	addition of hydrogen cyanide to the carbonyl group	-0.505
C=CC=C(C=O)N(C)C + OO -> C=CC=C(C(=O)O)N(C)C + O	oxidation of the C(=O)-H group with hydrogen peroxide	-3.747
C=CC=C(C=O)N(C)C + BrBr -> CN(C)C(C=O)=CC(Br)CBr	addition of bromine to the C=C bond	-1.020
C=CC=C(C=O)N(C)C + BrBr -> C=CC(Br)C(Br)(C=O)N(C)C	addition of bromine to the C=C bond	-0.874
C=CC=C(C=O)N(C)C + O -> CC(O)C=C(C=O)N(C)C	addition of water to the C=C bond	-0.421
C=CC=C(C=O)N(C)C + C=C -> CN(C)C1(C=O)C=CCCC1	Diels-Alder reaction with ethylene	-1.559